**Reaction enthalpies from bond strengths (calculated, gas phase, 298.15 K, bond dissociation enthalpies in kJ/mol, machine-learned potential, ±2 kJ/mol)**

1-phenoxynaphthalene, c1ccc(Oc2cccc3ccccc23)cc1 + hydrogen chloride, Cl -> Clc1cccc2c(Oc3ccccc3)cccc12 + hydrogen, [H][H]; broken C-H in 1-phenoxynaphthalene, c1ccc(Oc2cccc3ccccc23)cc1 473, Cl-H in hydrogen chloride, Cl 431; formed C-Cl in Clc1cccc2c(Oc3ccccc3)cccc12 406, H-H in hydrogen, [H][H] 435; ΔH 904 - 841 = 63 kJ/mol

C=C(C)c1ccc(N(C)C)cc1 + hydrogen bromide, Br -> CN(C)c1ccc(Br)cc1 + propene, C=CC; broken C-C in C=C(C)c1ccc(N(C)C)cc1 477, Br-H in hydrogen bromide, Br 365; formed C-Br in CN(C)c1ccc(Br)cc1 349, C-H in propene, C=CC 450; ΔH 842 - 799 = 43 kJ/mol

anisole, COc1ccccc1 + hydrogen peroxide, OO -> COc1cccc(O)c1 + water, O; broken C-H in anisole, COc1ccccc1 470, O-O in hydrogen peroxide, OO 210; formed C-O in COc1cccc(O)c1 466, H-O in water, O 496; ΔH 680 - 962 = -282 kJ/mol

CC(=O)NCC(=O)CCN + water, O -> CC(=O)NCC(=O)CC(N)O + hydrogen, [H][H]; broken C-H in CC(=O)NCC(=O)CCN 383, O-H in water, O 496; formed C-O in CC(=O)NCC(=O)CC(N)O 393, H-H in hydrogen, [H][H] 435; ΔH 879 - 828 = 51 kJ/mol